**Electron affinities of radicals (calculated, gas phase, 298.15 K, ±0.02 eV)**

radical: anion, electron affinity (eV)
C=C=CC[N]C(C)=O: C=C=CC[N-]C(C)=O, 2.869
[CH2]C(=O)NCC=C=C: C=C=CCNC([CH2-])=O, 1.692
[CH2]C(=O)OCC=C=C: C=C=CCOC([CH2-])=O, 1.880
C=C=C[CH]S(C)(=O)=O: C=C=C[CH-]S(C)(=O)=O, 2.065
[CH2]S(=O)(=O)CC=C=C: C=C=CCS([CH2-])(=O)=O, 2.338
C=C=C[CH]S(C)=O: C=C=C[CH-]S(C)=O, 1.647
[CH2]S(=O)CC=C=C: C=C=CCS([CH2-])=O, 1.850